Heats of reaction, calculated (gas phase, 298.15 K, from a machine-learned potential, ±0.6 kcal/mol)

{"reaction": "C#CCCC(=N)OCN + [H][H] (hydrogen) -> C=CCCC(=N)OCN", "delta_h_kcal_per_mol": -43.9, "gibbs_energy_of_reaction_kcal_per_mol": -35.3, "log10_k": 25.9}
{"reaction": "C#CCCOC(=N)CC#CC + [H][H] (hydrogen) -> C=CCCOC(=N)CC#CC", "delta_h_kcal_per_mol": -40.1, "gibbs_energy_of_reaction_kcal_per_mol": -31.5, "log10_k": 23.1}
{"reaction": "C#CCCOC(=N)CC(=C)C + [H][H] (hydrogen) -> C=CCCOC(=N)CC(=C)C", "delta_h_kcal_per_mol": -40.2, "gibbs_energy_of_reaction_kcal_per_mol": -31.2, "log10_k": 22.8}
{"reaction": "C#CCCOC(=N)CNC(C)=O + [H][H] (hydrogen) -> C#CCCOC(N)CNC(C)=O", "delta_h_kcal_per_mol": -14.7, "gibbs_energy_of_reaction_kcal_per_mol": -6.9, "log10_k": 5.1}